# Bond lengths and angles, calculated (gas phase, atoms numbered as in the SMILES, hydrogens last)

## NC/C(O)=C\C(=O)CCCO

bond: length (Å)
- N1-C2: 1.468
- C2-C3: 1.519
- C3-O4: 1.333
- C3=C5: 1.350
- C5-C6: 1.454
- C6=O7: 1.227
- C6-C8: 1.518
- C8-C9: 1.518
- C9-C10: 1.519
- C10-O11: 1.424

angle: value (degrees)
- N1-C2-C3: 109.2
- C2-C3-O4: 114.2
- C2-C3-C5: 125.3
- O4-C3-C5: 120.5
- C3-C5-C6: 122.9
- C5-C6-O7: 123.5
- C5-C6-C8: 115.6
- O7-C6-C8: 120.9
- C6-C8-C9: 113.3
- C8-C9-C10: 112.5
- C9-C10-O11: 112.4

## NC/C(O)=C/C(=O)Cc1ccc(C(F)(F)F)cc1

bond: length (Å)
- N1-C2: 1.454
- C2-C3: 1.498
- C3-O4: 1.326
- C3=C5: 1.359
- C5-C6: 1.441
- C6=O7: 1.238
- C6-C8: 1.515
- C8-C9: 1.507
- C9:C10: 1.396
- C10:C11: 1.387
- C11:C12: 1.391
- C12-C13: 1.499
- C13-F14: 1.337
- C13-F15: 1.343
- C13-F16: 1.337
- C12:C17: 1.389
- C17:C18: 1.389
- C18:C9: 1.392

angle: value (degrees)
- N1-C2-C3: 112.3
- C2-C3-O4: 112.5
- C2-C3-C5: 124.5
- O4-C3-C5: 123.0
- C3-C5-C6: 120.3
- C5-C6-O7: 122.6
- C5-C6-C8: 117.7
- O7-C6-C8: 119.7
- C6-C8-C9: 110.1
- C8-C9-C10: 119.7
- C8-C9-C18: 121.2
- C10-C9-C18: 119.0
- C9-C10-C11: 120.6
- C10-C11-C12: 119.7

## NCCC(=O)/C=C(/N)O

bond: length (Å)
- N1-C2: 1.462
- C2-C3: 1.517
- C3-C4: 1.511
- C4=O5: 1.256
- C4-C6: 1.417
- C6=C7: 1.383
- C7-N8: 1.350
- C7-O9: 1.311

angle: value (degrees)
- N1-C2-C3: 109.9
- C2-C3-C4: 113.0
- C3-C4-O5: 119.2
- C3-C4-C6: 118.6
- O5-C4-C6: 122.3
- C4-C6-C7: 118.9
- C6-C7-N8: 124.1
- C6-C7-O9: 121.9
- N8-C7-O9: 114.1

## NCCC(=O)/C=C(\N)O

bond: length (Å)
- N1-C2: 1.463
- C2-C3: 1.525
- C3-C4: 1.514
- C4=O5: 1.242
- C4-C6: 1.430
- C6=C7: 1.377
- C7-N8: 1.329
- C7-O9: 1.345

angle: value (degrees)
- N1-C2-C3: 110.1
- C2-C3-C4: 110.3
- C3-C4-O5: 118.6
- C3-C4-C6: 117.8
- O5-C4-C6: 123.6
- C4-C6-C7: 121.0
- C6-C7-N8: 123.9
- C6-C7-O9: 123.0
- N8-C7-O9: 113.1